# Deprotonation enthalpies (computed, gas phase, 298.15 K, ±2 kJ/mol)

## COC(=O)C(N)C(=O)OCC(C)(C)C

ion formed: atom | deprotonation enthalpy (kJ/mol)
COC(=O)[C-](N)C(=O)OCC(C)(C)C: C | 1459.2
COC(=O)C([NH-])C(=O)OCC(C)(C)C: N | 1598.3

## C=Cc1cccc(C(=O)CC(N)=O)c1

C=Cc1cccc(C(=O)[CH-]C(N)=O)c1: C | 1405.1
C=Cc1cccc(C(=O)CC([NH-])=O)c1: N | 1477.6

## NCOc1cccc(CN)c1

[NH-]Cc1cccc(OCN)c1: N | 1619.7